## Reaction enthalpies from bond strengths, computed (isolated molecules, 298.15 K, bond dissociation enthalpies in kJ/mol, from a machine-learned potential, ±2 kJ/mol)

CC(=O)c1ccc(Cl)cn1 + methane (C) → ethane (CC) + O=Cc1ccc(Cl)cn1; broken C-C in CC(=O)c1ccc(Cl)cn1 372.2, C-H in methane (C) 438.0; formed C-C in ethane (CC) 376.5, C-H in O=Cc1ccc(Cl)cn1 391.6; ΔH 810.2 - 768.1 = 42.1 kJ/mol

CC(=O)c1ccc(N(C)C)cn1 + chloromethane (CCl) → methane (C) + CC(=O)c1ncc(N(C)C)cc1Cl; broken H-C in CC(=O)c1ccc(N(C)C)cn1 478.2, C-Cl in chloromethane (CCl) 349.7; formed H-C in methane (C) 438.0, C-Cl in CC(=O)c1ncc(N(C)C)cc1Cl 389.0; ΔH 827.9 - 827.0 = 0.9 kJ/mol